Computed reaction thermochemistry (gas phase, 298.15 K, machine-learned potential, ±0.5 kcal/mol)

reaction: type; heat of reaction (kcal/mol); ΔG (kcal/mol)
O=C(O)C1CCNN1 → C1CNNC1 + carbon dioxide (O=C=O): loss of carbon dioxide; -1.1; -11.9